**Calculated reaction enthalpies from bond strengths (isolated molecules, 298.15 K, bond dissociation enthalpies in kcal/mol, from a machine-learned potential, ±0.5 kcal/mol)**

O=CC1CCC(=O)CC1 + chlorine (ClCl) → O=C1CCC(Cl)CC1 + O=CCl; broken C-C in O=CC1CCC(=O)CC1 82.4, Cl-Cl in chlorine (ClCl) 57.8; formed C-Cl in O=C1CCC(Cl)CC1 85.9, C-Cl in O=CCl 82.9; ΔH 140.2 - 168.8 = -28.6 kcal/mol

O=CC1CCCCC1=O + hydrogen chloride (Cl) → O=CC1CC(Cl)CCC1=O + hydrogen ([H][H]); broken C-H in O=CC1CCCCC1=O 99.4, Cl-H in hydrogen chloride (Cl) 103.0; formed C-Cl in O=CC1CC(Cl)CCC1=O 85.8, H-H in hydrogen ([H][H]) 104.1; ΔH 202.4 - 189.9 = 12.5 kcal/mol

C#CC1C(=O)NC(=O)C1OC + ammonia (N) → aminoacetylene (C#CN) + COC1CC(=O)NC1=O; broken C-C in C#CC1C(=O)NC(=O)C1OC 117.8, N-H in ammonia (N) 107.2; formed C-N in aminoacetylene (C#CN) 120.8, C-H in COC1CC(=O)NC1=O 97.1; ΔH 225.0 - 217.9 = 7.1 kcal/mol

C#CCC1C(=O)NC(=O)C1Br + hydrogen ([H][H]) → C#CCC1CC(=O)NC1=O + hydrogen bromide (Br); broken C-Br in C#CCC1C(=O)NC(=O)C1Br 61.7, H-H in hydrogen ([H][H]) 104.1; formed C-H in C#CCC1CC(=O)NC1=O 95.8, Br-H in hydrogen bromide (Br) 87.2; ΔH 165.8 - 183.0 = -17.2 kcal/mol

C#CCC1C(=O)NC(=O)C1C(F)(F)F + chlorine (ClCl) → hydrogen chloride (Cl) + C#CCC1C(=O)NC(=O)C1(Cl)C(F)(F)F; broken H-C in C#CCC1C(=O)NC(=O)C1C(F)(F)F 98.3, Cl-Cl in chlorine (ClCl) 57.8; formed H-Cl in hydrogen chloride (Cl) 103.0, C-Cl in C#CCC1C(=O)NC(=O)C1(Cl)C(F)(F)F 73.3; ΔH 156.1 - 176.3 = -20.2 kcal/mol